# Enthalpies of homolysis of N#CCCC(N)c1ccc(F)cc1 (computed, gas phase, 298.15 K, ±0.6 kcal/mol)

| bond | radicals formed | enthalpy of homolysis (kcal/mol) |
| --- | --- | --- |
| C-F | N#CCCC(N)c1cc[c]cc1 + [F] (fluorine atom) | 126.6 |
| C-C | [C]#N + [CH2]CC(N)c1ccc(F)cc1 | 121.9 |
| C-H | N#CCCC(N)c1c[c]c(F)cc1 + [H] (hydrogen atom) | 115.3 |
| C-H | N#CCCC(N)c1[c]cc(F)cc1 + [H] (hydrogen atom) | 113.6 |
| N-H | N#CCCC([NH])c1ccc(F)cc1 + [H] (hydrogen atom) | 101.2 |
| C-H | N#CC[CH]C(N)c1ccc(F)cc1 + [H] (hydrogen atom) | 100.8 |
| C-C | N#CCC[CH]N + Fc1cc[c]cc1 | 97.4 |
| C-H | N#C[CH]CC(N)c1ccc(F)cc1 + [H] (hydrogen atom) | 93.7 |
| C-C | [CH2]C#N + [CH2]C(N)c1ccc(F)cc1 | 85.2 |
| C-H | N#CCC[C](N)c1ccc(F)cc1 + [H] (hydrogen atom) | 83.1 |
| C-N | N#CCC[CH]c1ccc(F)cc1 + [NH2] (amino radical) | 76.8 |
| C-C | [CH2]CC#N + N[CH]c1ccc(F)cc1 | 74.4 |